Computed electron affinities of radicals (gas phase, 298.15 K, ±0.5 kcal/mol)

radical	anion	electron affinity (kcal/mol)
[O]Cc1coc([N+](=O)[O-])n1	O=[N+]([O-])c1nc(C[O-])co1	63.1